# Calculated bonds broken and formed (isolated molecules, 298.15 K, bond dissociation enthalpies in kcal/mol, ±0.4 kcal/mol)

OCNCF + F (hydrogen fluoride) -> OCNC(F)F + [H][H] (hydrogen); broken C-H in OCNCF 100.3, F-H in F (hydrogen fluoride) 136.3; formed C-F in OCNC(F)F 121.3, H-H in [H][H] (hydrogen) 104.1; ΔH 236.6 - 225.4 = 11.2 kcal/mol